# Enthalpies of isomers (computed, isolated molecules, 298.15 K)

## C11H11N3O4S2 (±4 kJ/mol)

isomer: ΔH relative to the lowest isomer listed (kJ/mol)
- COC(=O)n1cnc(S(=O)(=O)Nc2cccc(S)c2)c1: 0.0
- NC(=O)COc1cnsc1S(=O)(=O)Nc1ccccc1: 29.0

## C10H15N3O3S (±1.1 kJ/mol)

- CS(=O)(=O)[C@H]1C[C@H]2NCc3c(ncn3CO)[C@H]21: 0.0
- CS(=O)(=O)[C@H]1C[C@@H]2NCc3c(ncn3CO)[C@H]12: 1.6
- CS(=O)(=O)[C@H]1C[C@H]2NCc3c(ncn3CO)[C@@H]21: 55.3
- CS(=O)(=O)[C@H]1C[C@@H]2NCc3c(ncn3CO)[C@@H]12: 61.8

## C6H7F3O3 (±0.9 kJ/mol)

- O=C(O)C/C=C/OCC(F)(F)F: 0.0
- O=C(O)C/C=C\OCC(F)(F)F: 2.0

## C12H22F2N2 (±1.1 kJ/mol)

- C[C@H]1CC[C@H]2CNC[C@@H]2N(CC(F)F)[C@H]1C: 0.0
- C[C@H]1CC[C@H]2CNC[C@H]2N(CC(F)F)[C@@H]1C: 1.7
- C[C@H]1CC[C@@H]2CNC[C@H]2N(CC(F)F)[C@H]1C: 5.5
- C[C@H]1CC[C@H]2CNC[C@@H]2N(CC(F)F)[C@@H]1C: 7.2

## C7H11F3OS2 (±1 kJ/mol)

- CO[C@H]1CS[C@H](S)[C@H](F)[C@H]1C(F)F: 0.0
- CO[C@H]1CS[C@H](S)[C@H](F)[C@@H]1C(F)F: 2.2
- CO[C@H]1CS[C@H](S)[C@@H](F)[C@@H]1C(F)F: 6.6
- CO[C@H]1CS[C@H](S)[C@@H](F)[C@H]1C(F)F: 15.3

## C5H8BrNO2 (±1.7 kJ/mol)

- CC(=O)N/C=C\[C@H](O)Br: 0.0
- N#CC[C@H](O)[C@@H](O)CBr: 24.2
- CO[C@](O)(Br)CCC#N: 37.4
- N=C(C[C@H]1CO1)OCBr: 157.5

## C11H22O2S (±3 kJ/mol)

- CC(C)(C)[C@H]1CCCC[C@@H]1S(C)(=O)=O: 0.0
- CC(C)CC[C@H](CC1CC1)S(C)(=O)=O: 94.1

## C16H16N4O2S (±1.4 kJ/mol)

- CSc1cccc(NC(C)=O)c1C(=O)N/C=C\c1cnccn1: 0.0
- CSc1cccc(NC(C)=O)c1C(=O)N/C=C/c1cnccn1: 16.0